## Bond lengths and angles, calculated (gas phase, atoms numbered as in the SMILES, hydrogens last)

### CCO[C@H]1CO[C@H](C#Cc2cc(C)cc(C(C)(C)C)c2)C1

bond	length (Å)
C1-C2	1.509
C2-O3	1.414
O3-C4	1.412
C4-C5	1.533
C5-O6	1.425
O6-C7	1.421
C7-C8	1.472
C8#C9	1.210
C9-C10	1.432
C10:C11	1.400
C11:C12	1.386
C12-C13	1.503
C12:C14	1.399
C14:C15	1.392
C15-C16	1.526
C16-C17	1.527
C16-C18	1.533
C16-C19	1.533
C15:C20	1.398
C7-C21	1.529
C21-C4	1.538
C20:C10	1.393

angle	value (degrees)
C1-C2-O3	108.2
C2-O3-C4	112.6
O3-C4-C5	108.9
O3-C4-C21	113.5
C5-C4-C21	103.5
C4-C5-O6	106.9
C5-O6-C7	106.0
O6-C7-C8	111.7
O6-C7-C21	103.5
C8-C7-C21	111.7
C7-C8-C9	178.1
C8-C9-C10	179.3
C9-C10-C11	120.2
C9-C10-C20	120.1

### CCO[C@H]1CO[C@@H](C#Cc2cc(C)cc(C(C)(C)C)c2)C1

bond	length (Å)
C1-C2	1.509
C2-O3	1.414
O3-C4	1.414
C4-C5	1.537
C5-O6	1.424
O6-C7	1.423
C7-C8	1.469
C8#C9	1.209
C9-C10	1.430
C10:C11	1.401
C11:C12	1.386
C12-C13	1.503
C12:C14	1.399
C14:C15	1.393
C15-C16	1.526
C16-C17	1.526
C16-C18	1.533
C16-C19	1.533
C15:C20	1.398
C7-C21	1.531
C21-C4	1.536
C20:C10	1.392

angle	value (degrees)
C1-C2-O3	107.9
C2-O3-C4	113.4
O3-C4-C5	107.5
O3-C4-C21	113.7
C5-C4-C21	103.2
C4-C5-O6	107.1
C5-O6-C7	106.4
O6-C7-C8	111.8
O6-C7-C21	103.0
C8-C7-C21	111.3
C7-C8-C9	175.0
C8-C9-C10	176.3
C9-C10-C11	119.0
C9-C10-C20	121.2

### O=Cc1nc(CO)c[nH]1

bond	length (Å)
O1=C2	1.213
C2-C3	1.459
C3:N4	1.320
N4:C5	1.369
C5-C6	1.491
C6-O7	1.416
C5:C8	1.375
C8:N9	1.364
N9:C3	1.356

angle	value (degrees)
O1-C2-C3	122.2
C2-C3-N4	126.3
C2-C3-N9	122.0
N4-C3-N9	111.7
C3-N4-C5	105.4
N4-C5-C6	119.9
N4-C5-C8	110.0
C6-C5-C8	130.0
C5-C6-O7	111.5
C5-C8-N9	105.7
C8-N9-C3	107.2

### Oc1ccc2nc(C3CC3)[nH]c2c1

bond	length (Å)
O1-C2	1.369
C2:C3	1.404
C3:C4	1.384
C4:C5	1.395
C5:N6	1.389
N6:C7	1.306
C7-C8	1.468
C8-C9	1.509
C9-C10	1.493
C7:N11	1.375
N11:C12	1.378
C12:C13	1.393
C13:C2	1.387
C12:C5	1.402
C10-C8	1.510

angle	value (degrees)
O1-C2-C3	116.1
O1-C2-C13	122.0
C3-C2-C13	121.8
C2-C3-C4	121.0
C3-C4-C5	118.4
C4-C5-N6	130.2
C4-C5-C12	119.5
N6-C5-C12	110.4
C5-N6-C7	105.0
N6-C7-C8	125.7
N6-C7-N11	112.8
C8-C7-N11	121.5
C7-C8-C9	118.2
C7-C8-C10	118.0

### C/N=C(/CCO)C[Si](C)(C)C

bond	length (Å)
C1-N2	1.455
N2=C3	1.279
C3-C4	1.510
C4-C5	1.519
C5-O6	1.411
C3-C7	1.499
C7-Si8	1.896
Si8-C9	1.868
Si8-C10	1.866
Si8-C11	1.866

angle	value (degrees)
C1-N2-C3	119.1
N2-C3-C4	118.2
N2-C3-C7	125.9
C4-C3-C7	116.0
C3-C4-C5	114.3
C4-C5-O6	112.6
C3-C7-Si8	115.2
C7-Si8-C9	110.6
C7-Si8-C10	106.8
C7-Si8-C11	111.1
C9-Si8-C10	109.6
C9-Si8-C11	108.7
C10-Si8-C11	110.1